Conformers (computed, gas phase, atoms numbered as in the SMILES, hydrogens last, ±0.4 kJ/mol)

S[N@@]1C[C@H]1[C@H]1CO1

| conformer | shape | relative energy (kJ/mol) |
| --- | --- | --- |
| 1 | H8-S1-N2-C3 -32°; C3-C4-C5-C6 -64° | 0.0 |
| 2 | H8-S1-N2-C3 148°; C3-C4-C5-C6 -60° | 4.4 |
| 3 | H8-S1-N2-C3 138°; C3-C4-C5-C6 180° | 7.9 |

S[N@@]1C[C@H]1Cc1ccccc1

| conformer | shape | relative energy (kJ/mol) |
| --- | --- | --- |
| 1 | H12-S1-N2-C3 147°; C3-C4-C5-C6 -92°; C4-C5-C6-C7 -85° | 0.0 |
| 2 | H12-S1-N2-C3 -180°; C3-C4-C5-C6 153°; C4-C5-C6-C7 63° | 1.8 |
| 3 | H12-S1-N2-C3 172°; C3-C4-C5-C6 163°; C4-C5-C6-C7 83° | 1.8 |
| 4 | H12-S1-N2-C3 167°; C3-C4-C5-C6 166°; C4-C5-C6-C7 94° | 2.2 |

S[N@@]1C[C@H]1Oc1ccccc1

| conformer | shape | relative energy (kJ/mol) |
| --- | --- | --- |
| 1 | H12-S1-N2-C3 -41°; C3-C4-O5-C6 162°; C4-O5-C6-C7 -19° | 0.0 |
| 2 | H12-S1-N2-C3 145°; C3-C4-O5-C6 161°; C4-O5-C6-C7 -16° | 4.4 |
| 3 | H12-S1-N2-C3 -42°; C3-C4-O5-C6 -89°; C4-O5-C6-C7 6° | 8.6 |
| 4 | H12-S1-N2-C3 132°; C3-C4-O5-C6 -90°; C4-O5-C6-C7 -173° | 11.7 |

[SiH3][C@@H]1CN1c1ccncc1

| conformer | shape | relative energy (kJ/mol) |
| --- | --- | --- |
| 1 | C3-N4-C5-C6 46° | 0.0 |
| 2 | C3-N4-C5-C6 35° | 13.7 |

[SiH3][N@@]1C[C@@H]1C1CCC1

| conformer | shape | relative energy (kJ/mol) |
| --- | --- | --- |
| 1 | C3-C4-C5-C6 -30° | 0.0 |
| 2 | C3-C4-C5-C6 -159° | 3.2 |
| 3 | C3-C4-C5-C6 -144° | 4.1 |
| 4 | C3-C4-C5-C6 75° | 6.0 |
| 5 | C3-C4-C5-C6 101° | 6.1 |

c1cc(N2CC2)ccn1

| conformer | shape | relative energy (kJ/mol) |
| --- | --- | --- |
| 1 | C2-C3-N4-C5 -56° | 0.0 |
| 2 | C2-C3-N4-C5 34° | 16.5 |